# Calculated conformers (isolated molecules, atoms numbered as in the SMILES, hydrogens last, ±0.4 kJ/mol)

## CCOc1c(OC)ccc2ncc(C)nc12

| conformer | shape | energy above the lowest (kJ/mol) |
| --- | --- | --- |
| 1 | C1-C2-O3-C4 -179°; C2-O3-C4-C5 -100°; C4-C5-O6-C7 -180° | 0.00 |
| 2 | C1-C2-O3-C4 -177°; C2-O3-C4-C5 -102°; C4-C5-O6-C7 -37° | 1.25 |
| 3 | C1-C2-O3-C4 -71°; C2-O3-C4-C5 -76°; C4-C5-O6-C7 -178° | 3.16 |

## CCOc1c(OCc2ccccc2)cc(C(F)(F)F)cc1[C@H](O)Cl

| conformer | shape | energy above the lowest (kJ/mol) |
| --- | --- | --- |
| 1 | C1-C2-O3-C4 -170°; C2-O3-C4-C5 -70°; C4-C5-O6-C7 -178°; C5-O6-C7-C8 -73°; O6-C7-C8-C9 153° | 0.00 |
| 2 | C1-C2-O3-C4 -168°; C2-O3-C4-C5 -71°; C4-C5-O6-C7 -175°; C5-O6-C7-C8 68°; O6-C7-C8-C9 -147° | 0.09 |
| 3 | C1-C2-O3-C4 -168°; C2-O3-C4-C5 -69°; C4-C5-O6-C7 -178°; C5-O6-C7-C8 -180°; O6-C7-C8-C9 -58° | 1.64 |
| 4 | C1-C2-O3-C4 -165°; C2-O3-C4-C5 -68°; C4-C5-O6-C7 179°; C5-O6-C7-C8 -177°; O6-C7-C8-C9 -86° | 1.87 |
| 5 | C1-C2-O3-C4 -176°; C2-O3-C4-C5 -69°; C4-C5-O6-C7 -73°; C5-O6-C7-C8 -61°; O6-C7-C8-C9 -73° | 2.52 |

## CCOc1c(S(=O)(=O)[C@H]2C[C@H]3CCN[C@H]3N2)ccc(Br)c1Cl

| conformer | shape | energy above the lowest (kJ/mol) |
| --- | --- | --- |
| 1 | C1-C2-O3-C4 171°; C2-O3-C4-C5 -100°; C4-C5-S6-O7 180°; C5-S6-C9-C10 -172°; hydrogen bond N14-H···O7 2.11 Å | 0.00 |
| 2 | C1-C2-O3-C4 176°; C2-O3-C4-C5 -101°; C4-C5-S6-O7 -177°; C5-S6-C9-C10 178° | 6.36 |
| 3 | C1-C2-O3-C4 176°; C2-O3-C4-C5 100°; C4-C5-S6-O7 -45°; C5-S6-C9-C10 163° | 7.54 |
| 4 | C1-C2-O3-C4 173°; C2-O3-C4-C5 -100°; C4-C5-S6-O7 -178°; C5-S6-C9-C10 175° | 7.56 |
| 5 | C1-C2-O3-C4 173°; C2-O3-C4-C5 -101°; C4-C5-S6-O7 54°; C5-S6-C9-C10 -148° | 7.97 |

## CCOc1c(S(=O)(=O)[C@H]2C[C@H]3CCN[C@@H]3N2)ccc(Br)c1Cl

| conformer | shape | energy above the lowest (kJ/mol) |
| --- | --- | --- |
| 1 | C1-C2-O3-C4 172°; C2-O3-C4-C5 -101°; C4-C5-S6-O7 51°; C5-S6-C9-C10 -177° | 0.00 |
| 2 | C1-C2-O3-C4 177°; C2-O3-C4-C5 -100°; C4-C5-S6-O7 39°; C5-S6-C9-C10 -57° | 5.69 |
| 3 | C1-C2-O3-C4 -170°; C2-O3-C4-C5 99°; C4-C5-S6-O7 -41°; C5-S6-C9-C10 170° | 7.55 |
| 4 | C1-C2-O3-C4 170°; C2-O3-C4-C5 -100°; C4-C5-S6-O7 -179°; C5-S6-C9-C10 178° | 8.23 |